Isomers, computed (gas phase, 298.15 K)

**C8H12BrNO3 (±2 kJ/mol)**

{"isomer": "CC(=O)[C@@H]1C[C@@H](Br)CC[C@H]1[N+](=O)[O-]", "enthalpy_above_the_lowest_of_these_kj_per_mol": 209}
{"isomer": "C=CCNC(=O)[C@@H](CBr)OC(C)=O", "enthalpy_above_the_lowest_of_these_kj_per_mol": 0}

**C9H18N2S (±0.9 kJ/mol)**

{"isomer": "CN(C)[C@@H]1CC[C@H]2NCS[C@@]21C", "enthalpy_above_the_lowest_of_these_kj_per_mol": 55}
{"isomer": "CN(C)[C@@H]1CC[C@@H]2NCS[C@]21C", "enthalpy_above_the_lowest_of_these_kj_per_mol": 32}
{"isomer": "CN(C)[C@@H]1CC[C@@H]2NCS[C@@]21C", "enthalpy_above_the_lowest_of_these_kj_per_mol": 4}
{"isomer": "CN(C)[C@@H]1CC[C@H]2NCS[C@]21C", "enthalpy_above_the_lowest_of_these_kj_per_mol": 0}

**C5H9N3O (±1.7 kJ/mol)**

{"isomer": "CN(C)c1cc(O)n[nH]1", "enthalpy_above_the_lowest_of_these_kj_per_mol": 82}
{"isomer": "CN(C)c1c[nH]c(O)n1", "enthalpy_above_the_lowest_of_these_kj_per_mol": 19}
{"isomer": "NCc1c[nH]c(CO)n1", "enthalpy_above_the_lowest_of_these_kj_per_mol": 8}
{"isomer": "NCc1nc(CO)c[nH]1", "enthalpy_above_the_lowest_of_these_kj_per_mol": 0}

**C12H10F4O (±1.1 kJ/mol)**

{"isomer": "C=CO[C@@H](/C=C\\c1ccc(F)cc1)C(F)(F)F", "enthalpy_above_the_lowest_of_these_kj_per_mol": 3}
{"isomer": "C=CO[C@@H](/C=C/c1ccc(F)cc1)C(F)(F)F", "enthalpy_above_the_lowest_of_these_kj_per_mol": 0}

**C8H9NO (±0.8 kJ/mol)**

{"isomer": "C=C(C)[C@@H](C=O)/C=C/C#N", "enthalpy_above_the_lowest_of_these_kj_per_mol": 5}
{"isomer": "C=C(C)[C@@H](C=O)/C=C\\C#N", "enthalpy_above_the_lowest_of_these_kj_per_mol": 0}

**C7H10O (±0.8 kJ/mol)**

{"isomer": "C=C(C)/C=C\\C=C/O", "enthalpy_above_the_lowest_of_these_kj_per_mol": 18}
{"isomer": "C=C(C)/C=C\\C=C\\O", "enthalpy_above_the_lowest_of_these_kj_per_mol": 16}
{"isomer": "C=C(C)/C=C/C=C\\O", "enthalpy_above_the_lowest_of_these_kj_per_mol": 1}
{"isomer": "C=C(C)/C=C/C=C/O", "enthalpy_above_the_lowest_of_these_kj_per_mol": 0}